# Reaction enthalpies from bond strengths (calculated, gas phase, 298.15 K, bond dissociation enthalpies in kJ/mol, ±2 kJ/mol)

C=CC=Nc1ccc(F)cc1 + CCl → C + C=CC=Nc1ccc(F)c(Cl)c1; broken H-C in C=CC=Nc1ccc(F)cc1 480.5, C-Cl in CCl 349.7; formed H-C in C 438.0, C-Cl in C=CC=Nc1ccc(F)c(Cl)c1 403.2; ΔH 830.2 - 841.2 = -11.0 kJ/mol

C=CC=Nc1ccc(OC)cc1 + Cl → COc1ccc(Cl)cc1 + C=CC=N; broken C-N in C=CC=Nc1ccc(OC)cc1 389.5, Cl-H in Cl 431.1; formed C-Cl in COc1ccc(Cl)cc1 408.1, N-H in C=CC=N 381.2; ΔH 820.6 - 789.3 = 31.3 kJ/mol

C=CC=Nc1ccco1 + OO → C=CC=NO + Oc1ccco1; broken N-C in C=CC=Nc1ccco1 432.4, O-O in OO 209.5; formed N-O in C=CC=NO 265.2, C-O in Oc1ccco1 493.6; ΔH 641.9 - 758.8 = -116.9 kJ/mol

C=CCC=CC=NC(=C)C + OO → C=C(C)O + C=CCC=CC=NO; broken C-N in C=CCC=CC=NC(=C)C 372.9, O-O in OO 209.5; formed C-O in C=C(C)O 458.8, N-O in C=CCC=CC=NO 264.7; ΔH 582.4 - 723.5 = -141.1 kJ/mol

C=CN=CC=CC1CC1 + Cl → C=CN=CC=CC1CC1Cl + [H][H]; broken C-H in C=CN=CC=CC1CC1 454.4, Cl-H in Cl 431.1; formed C-Cl in C=CN=CC=CC1CC1Cl 378.5, H-H in [H][H] 435.4; ΔH 885.5 - 813.9 = 71.6 kJ/mol

CC#CC=CC=N + Cl → N=CCl + C=CC#CC; broken C-C in CC#CC=CC=N 442.5, Cl-H in Cl 431.1; formed C-Cl in N=CCl 360.9, C-H in C=CC#CC 472.3; ΔH 873.6 - 833.2 = 40.4 kJ/mol